Computed positions (Å), relaxed molecules. Atoms in the order of the SMILES, hydrogens last

O=C(O)/C=C/CB(O)O:

{"atoms": ["O", "C", "O", "C", "C", "C", "B", "O", "O", "H", "H", "H", "H", "H", "H", "H"],
 "positions": [[0.27, -0.44, 3.09], [-0.38, 0.38, 2.49], [-1.36, 1.09, 3.08], [-0.25, 0.73, 1.06], [0.69, 0.14, 0.31], [0.89, 0.38, -1.15], [0.14, -0.69, -2.05], [-0.93, -1.41, -1.61], [0.57, -0.86, -3.33], [-1.38, 0.81, 4.0], [-0.91, 1.48, 0.67], [1.32, -0.6, 0.8], [0.49, 1.36, -1.43], [1.95, 0.37, -1.4], [-1.15, -1.23, -0.7], [0.03, -1.5, -3.81]]}

Double bonds: O1=C2, C4=C5

OC[C@H](Cc1ccc(F)cc1)c1ccccc1:

{"atoms": ["O", "C", "C", "C", "C", "C", "C", "C", "F", "C", "C", "C", "C", "C", "C", "C", "C", "H", "H", "H", "H", "H", "H", "H", "H", "H", "H", "H", "H", "H", "H", "H"],
 "positions": [[2.27, 1.75, 2.51], [0.89, 1.85, 2.21], [0.53, 1.19, 0.88], [-0.97, 1.39, 0.59], [-1.35, 0.91, -0.78], [-1.21, 1.74, -1.89], [-1.51, 1.3, -3.18], [-1.95, 0.0, -3.33], [-2.25, -0.44, -4.57], [-2.11, -0.86, -2.26], [-1.8, -0.39, -0.99], [0.91, -0.27, 0.87], [1.74, -0.78, -0.12], [2.08, -2.13, -0.14], [1.59, -2.99, 0.83], [0.75, -2.49, 1.83], [0.42, -1.14, 1.85], [2.5, 0.82, 2.51], [0.28, 1.43, 3.02], [0.67, 2.92, 2.16], [1.1, 1.69, 0.1], [-1.2, 2.45, 0.68], [-1.56, 0.87, 1.34], [-0.86, 2.76, -1.75], [-1.41, 1.94, -4.04], [-2.46, -1.87, -2.43], [-1.91, -1.06, -0.14], [2.13, -0.12, -0.88], [2.73, -2.51, -0.92], [1.85, -4.04, 0.82], [0.37, -3.15, 2.59], [-0.24, -0.77, 2.63]]}

Aromatic bonds: C5:C6, C5:C11, C6:C7, C7:C8, C8:C10, C10:C11, C12:C13, C12:C17, C13:C14, C14:C15, C15:C16, C16:C17